## Calculated isomers (isolated molecules, 298.15 K)

### C4H6FNO3 (±0.8 kJ/mol)

| isomer | relative enthalpy (kJ/mol) |
| --- | --- |
| O=[N+]([O-])CO/C=C/CF | 0 |
| O=[N+]([O-])CO/C=C\CF | 4 |

### C5H7NO2 (±1.5 kJ/mol)

| isomer | relative enthalpy (kJ/mol) |
| --- | --- |
| C=C(/C=C\O)C(N)=O | 0 |
| COCC(=O)CC#N | 73 |
| C#CCN(C)C(=O)O | 87 |
| O=[N+]([O-])/C=C/C1CC1 | 366 |

### C8H6OS (±0.8 kJ/mol)

| isomer | relative enthalpy (kJ/mol) |
| --- | --- |
| O=C=C/C=C/c1cccs1 | 0 |
| O=C=C/C=C\c1cccs1 | 3 |

### C5H11NSi (±1.4 kJ/mol)

| isomer | relative enthalpy (kJ/mol) |
| --- | --- |
| CC[SiH2]CCC#N | 0 |
| C=CCC(=N)C[SiH3] | 94 |
| C=CN[C@@H]([SiH3])C=C | 155 |
| NCC1=C[C@@H]([SiH3])C1 | 168 |
| C=C(C)N1C[C@@H]1[SiH3] | 182 |
| CN(C)C1=C[C@@H]1[SiH3] | 291 |

### C11H17N3O3 (±1.1 kJ/mol)

| isomer | relative enthalpy (kJ/mol) |
| --- | --- |
| c1ncn(CO[C@@H]2CCO[C@@H]3CCOC[C@H]32)n1 | 0 |
| c1ncn(CO[C@@H]2CCO[C@@H]3CCOC[C@@H]32)n1 | 12 |
| c1ncn(CO[C@@H]2CCO[C@H]3CCOC[C@@H]32)n1 | 14 |
| c1ncn(CO[C@@H]2CCO[C@H]3CCOC[C@H]32)n1 | 26 |

### C7H14N2OSi (±2 kJ/mol)

| isomer | relative enthalpy (kJ/mol) |
| --- | --- |
| C[Si](C)(C)[C@@H](C#N)CC(N)=O | 0 |
| C[Si](C)(C)CC(=O)NCC#N | 32 |
| C[Si](C)(C)CNC(=O)CC#N | 41 |
| CC#CNC(=O)N[Si](C)(C)C | 63 |
| C[Si](C)(C)CN(C=O)CC#N | 95 |
| C[Si](C)(C)[C@@](N)(C#N)CC=O | 110 |

### C10H8N4O3S (±1.2 kJ/mol)

| isomer | relative enthalpy (kJ/mol) |
| --- | --- |
| O=S(=O)(c1nccnn1)c1ccccc1/C=N/O | 0 |
| O=S(=O)(c1nccnn1)c1ccccc1/C=N\O | 8 |

### C10H18O2SSi (±1 kJ/mol)

| isomer | relative enthalpy (kJ/mol) |
| --- | --- |
| C=C[C@@H](OC(C)=O)S/C=C/[Si](C)(C)C | 0 |
| C=C[C@@H](OC(C)=O)S/C=C\[Si](C)(C)C | 5 |